## Enthalpies of isomers, calculated (gas phase, 298.15 K)

### C16H23N3O3S (±4 kJ/mol)

isomer: relative enthalpy (kJ/mol)
CCOc1c(C#N)nn([C@](O)(C(C)=O)[C@@H]2CCCSCC2)c1C: 68.2
O=C(N[C@H]1CO[C@H]2CCCC[C@H]3SCOC[C@@]32C1)c1cc[nH]n1: 14.0
O=S(=O)(N[C@H]1CCC[C@H]2[C@H]3CNCC[C@H]3O[C@@H]21)c1ccccn1: 11.7
CC(=O)N[C@H]1C[C@H]2CCCCC[C@H](C(=O)Oc3cnns3)[C@@H]2C1: 0.0

### C13H10O3 (±3 kJ/mol)

O=C=C(COc1ccccc1)c1ccco1: 75.1
COc1ccc(C2=CC(=O)C=CC2=O)cc1: 0.0

### C14H23NO4S (±1.3 kJ/mol)

COC(=O)[C@]1(C)CCCC[C@@]1(/C=N\C1CC1)S(C)(=O)=O: 45.6
COC(=O)[C@]1(C)CCCC[C@]1(/C=N\C1CC1)S(C)(=O)=O: 30.5
COC(=O)[C@]1(C)CCCC[C@@]1(/C=N/C1CC1)S(C)(=O)=O: 0.9
COC(=O)[C@]1(C)CCCC[C@]1(/C=N/C1CC1)S(C)(=O)=O: 0.0